# Electron affinities of radicals (computed, isolated molecules, 298.15 K, ±0.4 kcal/mol)

radical: anion; electron affinity (kcal/mol)
- CN1CC1C[O]: CN1CC1C[O-]; 43.6